Conformers of CC(=O)NCc1ccnnc1O (computed, gas phase, atoms numbered as in the SMILES, hydrogens last, machine-learned potential, ±0.4 kJ/mol)

{"conformer": "1", "shape": "C1-C2-N4-C5 -174°; C2-N4-C5-C6 77°; N4-C5-C6-C7 -106°; N10-C11-O12-H21 -1°", "relative_energy_kj_per_mol": 0.00}
{"conformer": "2", "shape": "C1-C2-N4-C5 -172°; C2-N4-C5-C6 75°; N4-C5-C6-C7 -107°; N10-C11-O12-H21 -1°", "relative_energy_kj_per_mol": 0.97}
{"conformer": "3", "shape": "C1-C2-N4-C5 177°; C2-N4-C5-C6 85°; N4-C5-C6-C7 -13°; N10-C11-O12-H21 0°", "relative_energy_kj_per_mol": 5.88}
{"conformer": "4", "shape": "C1-C2-N4-C5 179°; C2-N4-C5-C6 90°; N4-C5-C6-C7 99°; N10-C11-O12-H21 -162°; hydrogen bond O12-H···O3 1.72 Å", "relative_energy_kj_per_mol": 9.18}